**Calculated heats of reaction (isolated molecules, 298.15 K, from a machine-learned potential, ±3 kJ/mol)**

reaction: type | ΔH (kJ/mol)
CC1CCCC(C(C)(C)C)O1 + COC=O ⇌ COC(=O)C1CCCC(C(C)(C)C)O1 + C: reverse of the exchange of groups with methane | -19
CC(C)(C)C1CCCC(C(=O)O)O1 + CO ⇌ COC(=O)C1CCCC(C(C)(C)C)O1 + O: reverse of the hydrolysis of the C(=O)-O bond | -13
CNC(=O)OCc1cccc([N+](=O)[O-])c1 + O ⇌ CNC(=O)OCc1ccccc1 + O[N+](=O)[O-]: reverse of the nitration of the aromatic ring with nitric acid | 129
CNC(=O)OC(Cl)c1ccccc1 + Cl ⇌ CNC(=O)OCc1ccccc1 + ClCl: reverse of the chlorination of a saturated carbon | 125
C#Cc1ccc([N+](=O)[O-])c2cc(O)[nH]c12 + O ⇌ C#Cc1cccc2cc(O)[nH]c12 + O[N+](=O)[O-]: reverse of the nitration of the aromatic ring with nitric acid | 133
C=Cc1cccc2cc(O)[nH]c12 ⇌ C#Cc1cccc2cc(O)[nH]c12 + [H][H]: reverse of the hydrogenation of the C#C bond to C=C | 164
C=CCSC + CC(C)C ⇌ CSCC=CC(C)C + C: reverse of the exchange of groups with methane | -21
CC=CC(C)C + CSC ⇌ CSCC=CC(C)C + C: reverse of the exchange of groups with methane | -18
C#CCCCCBr + Cc1cccs1 ⇌ C#CCCCC(Br)c1cccs1 + C: reverse of the exchange of groups with methane | -17
C#CCCCC(Br)c1ccc([N+](=O)[O-])s1 + O ⇌ C#CCCCC(Br)c1cccs1 + O[N+](=O)[O-]: reverse of the nitration of the aromatic ring with nitric acid | 109
CC1CCCCC1S + FC(F)F ⇌ FC(F)(F)C1CCCCC1S + C: reverse of the exchange of groups with methane | -28
FC(F)(F)C1CCCCC1(S)Cl + Cl ⇌ FC(F)(F)C1CCCCC1S + ClCl: reverse of the chlorination of a saturated carbon | 108